**Conformers of C1CC[C@]23CSS[C@@H]2CCS[C@H]3C1 (calculated, isolated molecules, atoms numbered as in the SMILES, hydrogens last, ±0.4 kJ/mol)**

conformer: shape, ΔE (kJ/mol)
1: differs in other angles, 0.0
2: differs in other angles, 13.3